Enthalpies of homolysis of BrC=CCCc1ccccc1, computed (isolated molecules, 298.15 K, from a machine-learned potential, ±0.5 kcal/mol):

| bond | radicals formed | enthalpy of homolysis (kcal/mol) |
| --- | --- | --- |
| C-H | BrC=CCCc1cc[c]cc1 + hydrogen atom, [H] | 112.9 |
| C-H | BrC=CCCc1c[c]ccc1 + hydrogen atom, [H] | 112.5 |
| C-H | BrC=CCCc1[c]cccc1 + hydrogen atom, [H] | 112.5 |
| C-H | Br[C]=CCCc1ccccc1 + hydrogen atom, [H] | 108.5 |
| C-H | BrC=[C]CCc1ccccc1 + hydrogen atom, [H] | 106.0 |
| C-C | [CH2]CC=CBr + phenyl radical, [c]1ccccc1 | 103.4 |
| C-C | [CH]=CBr + [CH2]Cc1ccccc1 | 101.3 |
| C-H | BrC=CC[CH]c1ccccc1 + hydrogen atom, [H] | 88.1 |
| C-H | BrC=C[CH]Cc1ccccc1 + hydrogen atom, [H] | 86.2 |
| C-Br | bromine atom, [Br] + [CH]=CCCc1ccccc1 | 81.2 |
| C-C | [CH2]C=CBr + benzyl radical, [CH2]c1ccccc1 | 62.3 |